## Enthalpies of homolysis of CC(C)(C)C1CCC(C2CC2)C(C(=O)O)C1, calculated (gas phase, 298.15 K, ±0.03 eV)

bond: radicals formed, enthalpy of homolysis (eV)
- C-C: [CH3] + C[C](C)C1CCC(C2CC2)C(C(=O)O)C1, 3.738
- C-C: C[C](C)C + O=C(O)C1C[CH]CCC1C1CC1, 3.620
- C-C: CC(C)(C)C1CC[CH]C(C(=O)O)C1 + [CH]1CC1, 4.314
- C-C: CC(C)(C)C1C[CH]C(C2CC2)CC1 + O=[C]O, 4.018
- C-O: CC(C)(C)C1CCC(C2CC2)C([C]=O)C1 + [OH], 4.737
- C-H: [CH2]C(C)(C)C1CCC(C2CC2)C(C(=O)O)C1 + [H], 4.422
- C-H: CC(C)(C)[C]1CCC(C2CC2)C(C(=O)O)C1 + [H], 4.227
- C-H: CC(C)(C)C1[CH]CC(C2CC2)C(C(=O)O)C1 + [H], 4.274
- C-H: CC(C)(C)C1C[CH]C(C2CC2)C(C(=O)O)C1 + [H], 4.300
- C-H: CC(C)(C)C1CC[C](C2CC2)C(C(=O)O)C1 + [H], 4.228
- C-H: CC(C)(C)C1CCC([C]2CC2)C(C(=O)O)C1 + [H], 4.618
- C-H: CC(C)(C)C1CCC(C2[CH]C2)C(C(=O)O)C1 + [H], 4.719
- C-H: CC(C)(C)C1CCC(C2CC2)[C](C(=O)O)C1 + [H], 4.091
- O-H: CC(C)(C)C1CCC(C2CC2)C(C([O])=O)C1 + [H], 4.723
- C-H: CC(C)(C)C1[CH]C(C(=O)O)C(C2CC2)CC1 + [H], 4.292